## Computed reaction enthalpies from bond strengths (isolated molecules, 298.15 K, bond dissociation enthalpies in kJ/mol, ±2 kJ/mol)

FC1CCCCCN1 + chlorine, ClCl → hydrogen chloride, Cl + FC1NCCCCC1Cl: ΔH -121.1 kJ/mol
  broken: H-C in FC1CCCCCN1 408.5, Cl-Cl in chlorine, ClCl 242.0
  formed: H-Cl in hydrogen chloride, Cl 431.1, C-Cl in FC1NCCCCC1Cl 340.5